## Bonds broken and formed, computed (isolated molecules, 298.15 K, bond dissociation enthalpies in kcal/mol, machine-learned potential, ±0.5 kcal/mol)

COC1CCN(CN)C1 + hydrogen sulfide, S -> NCS + COC1CCNC1
Broken: C-N in COC1CCN(CN)C1 74.6, S-H in hydrogen sulfide, S 90.9
Formed: C-S in NCS 69.1, N-H in COC1CCNC1 93.2
ΔH = 165.5 - 162.3 = 3.2 kcal/mol

ClCC=CC=CC1CC1 + chlorine, ClCl -> chlorocyclopropane, ClC1CC1 + ClC=CC=CCCl
Broken: C-C in ClCC=CC=CC1CC1 111.2, Cl-Cl in chlorine, ClCl 57.8
Formed: C-Cl in chlorocyclopropane, ClC1CC1 91.7, C-Cl in ClC=CC=CCCl 96.0
ΔH = 169.0 - 187.7 = -18.7 kcal/mol

C#CCC=CC(C)=O + hydrogen chloride, Cl -> acetyl chloride, CC(=O)Cl + allylacetylene, C#CCC=C
Broken: C-C in C#CCC=CC(C)=O 97.1, Cl-H in hydrogen chloride, Cl 103.0
Formed: C-Cl in acetyl chloride, CC(=O)Cl 84.2, C-H in allylacetylene, C#CCC=C 112.1
ΔH = 200.1 - 196.3 = 3.8 kcal/mol

COCC(C)=O + hydrogen sulfide, S -> COCC(=O)S + methane, C
Broken: C-C in COCC(C)=O 84.7, S-H in hydrogen sulfide, S 90.9
Formed: C-S in COCC(=O)S 74.6, C-H in methane, C 104.7
ΔH = 175.6 - 179.3 = -3.7 kcal/mol